# Bonds broken and formed (computed, isolated molecules, 298.15 K, bond dissociation enthalpies in kJ/mol, machine-learned potential, ±2 kJ/mol)

CC(=O)Oc1cc(CN)[nH]n1 + hydrogen peroxide, OO -> hydroxylamine, NO + CC(=O)Oc1cc(CO)[nH]n1: ΔH -84.7 kJ/mol
  broken: N-C in CC(=O)Oc1cc(CN)[nH]n1 312.3, O-O in hydrogen peroxide, OO 209.5
  formed: N-O in hydroxylamine, NO 265.9, C-O in CC(=O)Oc1cc(CO)[nH]n1 340.6

CC(S)Cl + bromine, BrBr -> hydrogen bromide, Br + CC(S)(Cl)Br: ΔH -28.7 kJ/mol
  broken: H-C in CC(S)Cl 385.9, Br-Br in bromine, BrBr 192.5
  formed: H-Br in hydrogen bromide, Br 364.7, C-Br in CC(S)(Cl)Br 242.4

COC(=O)C1CC(C)CO1 + methane, C -> CCC1COC(C(=O)OC)C1 + hydrogen, [H][H]: ΔH 52.6 kJ/mol
  broken: C-H in COC(=O)C1CC(C)CO1 424.4, C-H in methane, C 438.0
  formed: C-C in CCC1COC(C(=O)OC)C1 374.4, H-H in hydrogen, [H][H] 435.4